## Enthalpies of homolysis, calculated (gas phase, 298.15 K, from a machine-learned potential, ±0.03 eV)

### COC(=O)C(N)C(=O)NCC(F)(F)F

bond	radicals formed	enthalpy of homolysis (eV)
C-O	[CH3] + NC(C([O])=O)C(=O)NCC(F)(F)F	3.860
C-O	C[O] + NC([C]=O)C(=O)NCC(F)(F)F	4.412
C-C	CO[C]=O + N[CH]C(=O)NCC(F)(F)F	3.456
C-N	COC(=O)[CH]C(=O)NCC(F)(F)F + [NH2]	3.429
C-C	COC(=O)[CH]N + O=[C]NCC(F)(F)F	3.061
C-N	COC(=O)C(N)[C]=O + [NH]CC(F)(F)F	4.349
C-N	COC(=O)C(N)C([NH])=O + [CH2]C(F)(F)F	4.354
C-C	[CH2]NC(=O)C(N)C(=O)OC + F[C](F)F	4.009
C-F	COC(=O)C(N)C(=O)NC[C](F)F + [F]	5.545
C-H	[CH2]OC(=O)C(N)C(=O)NCC(F)(F)F + [H]	4.349
C-H	COC(=O)[C](N)C(=O)NCC(F)(F)F + [H]	3.083
N-H	COC(=O)C([NH])C(=O)NCC(F)(F)F + [H]	4.445
N-H	COC(=O)C(N)C(=O)[N]CC(F)(F)F + [H]	4.877
C-H	COC(=O)C(N)C(=O)N[CH]C(F)(F)F + [H]	4.166

### COc1ccnc(NO)n1

bond	radicals formed	enthalpy of homolysis (eV)
C-O	[CH3] + [O]c1ccnc(NO)n1	3.254
C-O	C[O] + ONc1n[c]ccn1	4.635
C-N	COc1ccn[c]n1 + [NH]O	3.847
N-O	COc1ccnc([NH])n1 + [OH]	2.587
C-H	[CH2]Oc1ccnc(NO)n1 + [H]	4.302
C-H	COc1[c]cnc(NO)n1 + [H]	5.097
C-H	COc1c[c]nc(NO)n1 + [H]	4.730
N-H	COc1ccnc([N]O)n1 + [H]	3.466
O-H	COc1ccnc(N[O])n1 + [H]	3.300

### COc1nc(S(C)(=O)=O)nn1P(C)CC(C)(C)O

bond	radicals formed	enthalpy of homolysis (eV)
C-O	[CH3] + CP(CC(C)(C)O)n1nc(S(C)(=O)=O)nc1[O]	2.814
C-O	C[O] + CP(CC(C)(C)O)n1[c]nc(S(C)(=O)=O)n1	4.837
C-S	COc1n[c]nn1P(C)CC(C)(C)O + C[S](=O)=O	3.512
C-S	COc1nc([S](=O)=O)nn1P(C)CC(C)(C)O + [CH3]	3.145
N-P	COC1=NC(S(C)(=O)=O)=N[N]1 + C[P]CC(C)(C)O	3.535
C-P	COc1nc(S(C)(=O)=O)nn1[P]CC(C)(C)O + [CH3]	3.133
C-P	COc1nc(S(C)(=O)=O)nn1[P]C + [CH2]C(C)(C)O	3.219
C-C	[CH2]P(C)n1nc(S(C)(=O)=O)nc1OC + C[C](C)O	3.644
C-C	COc1nc(S(C)(=O)=O)nn1P(C)C[C](C)O + [CH3]	3.657
C-O	COc1nc(S(C)(=O)=O)nn1P(C)C[C](C)C + [OH]	4.055
C-H	[CH2]Oc1nc(S(C)(=O)=O)nn1P(C)CC(C)(C)O + [H]	4.298
C-H	[CH2]S(=O)(=O)c1nc(OC)n(P(C)CC(C)(C)O)n1 + [H]	4.488
C-H	[CH2]P(CC(C)(C)O)n1nc(S(C)(=O)=O)nc1OC + [H]	4.317
C-H	COc1nc(S(C)(=O)=O)nn1P(C)[CH]C(C)(C)O + [H]	4.173
C-H	[CH2]C(C)(O)CP(C)n1nc(S(C)(=O)=O)nc1OC + [H]	4.449
O-H	COc1nc(S(C)(=O)=O)nn1P(C)CC(C)(C)[O] + [H]	4.641